Bond strengths (calculated, isolated molecules, 298.15 K, ±0.02 eV):

c1cc2c(nn1)CC2:

bond: radicals formed | bond dissociation enthalpy (eV)
C-H: [c]1cnnc2c1CC2 + [H] (hydrogen atom) | 4.776
C-H: [c]1cc2c(nn1)CC2 + [H] (hydrogen atom) | 4.655
C-H: [CH]1Cc2ccnnc21 + [H] (hydrogen atom) | 4.108
C-H: [CH]1Cc2nnccc21 + [H] (hydrogen atom) | 4.026

c1cc2c(nn1)CCC2:

C-H: [c]1cnnc2c1CCC2 + [H] (hydrogen atom) | 4.802
C-H: [c]1cc2c(nn1)CCC2 + [H] (hydrogen atom) | 4.698
C-H: [CH]1Cc2ccnnc2C1 + [H] (hydrogen atom) | 4.219
C-H: [CH]1CCc2ccnnc21 + [H] (hydrogen atom) | 3.853
C-H: [CH]1CCc2nnccc21 + [H] (hydrogen atom) | 3.757

c1cc2c(nn1)CCN2:

C-H: [c]1cnnc2c1NCC2 + [H] (hydrogen atom) | 4.852
C-H: [c]1cc2c(nn1)CCN2 + [H] (hydrogen atom) | 4.682
C-H: [CH]1Cc2nnccc2N1 + [H] (hydrogen atom) | 3.958
N-H: c1cc2c(nn1)CC[N]2 + [H] (hydrogen atom) | 3.833
C-H: [CH]1CNc2ccnnc21 + [H] (hydrogen atom) | 3.768

c1cc2c(nn1)NC2:

C-H: [c]1cnnc2c1CN2 + [H] (hydrogen atom) | 4.801
C-H: [c]1cc2c(nn1)NC2 + [H] (hydrogen atom) | 4.661
N-H: c1cc2c(nn1)[N]C2 + [H] (hydrogen atom) | 4.096
C-H: [CH]1Nc2nnccc21 + [H] (hydrogen atom) | 3.991